## Reaction enthalpies from bond strengths (calculated, gas phase, 298.15 K, bond dissociation enthalpies in kcal/mol, from a machine-learned potential, ±0.6 kcal/mol)

C=CC(=O)Cc1ccncc1 + ClCl → O=C(Cl)Cc1ccncc1 + C=CCl
Broken: C-C in C=CC(=O)Cc1ccncc1 95.6, Cl-Cl in ClCl 57.8
Formed: C-Cl in O=C(Cl)Cc1ccncc1 83.7, C-Cl in C=CCl 94.6
ΔH = 153.4 - 178.3 = -24.9 kcal/mol